## Tautomers (computed, gas phase, 298.15 K, from a machine-learned potential, ±1.5 kJ/mol)

tautomer A: tautomer B, ΔH (A to B) (kJ/mol), ΔG (A to B) (kJ/mol), B at equilibrium (%)
- C=C(O)N(C)CB(O)O: CC(=O)N(C)CB(O)O, -108, -110, >99
- CSC(O)=CO: CSC(=O)CO, -72, -74, >99
- CSC(O)C=O: CSC(=O)CO, -40, -43, >99
- C=C(O)ONCCN: CC(=O)ONCCN, -105, -105, >99
- OCC=C1NC=CN1: OCCc1ncc[nH]1, -111, -106, >99